Enthalpies of isomers, calculated (isolated molecules, 298.15 K)

**C4H7Cl (±1 kJ/mol)**

isomer,relative enthalpy (kJ/mol)
ClCC1CC1 (chloromethylcyclopropane),49
C=CCCCl,25
C/C=C(/C)Cl,0
C=C(C)CCl,12
C[C@H]1C[C@@H]1Cl,51
CC/C=C\Cl,20
C/C=C/CCl,17
ClC1CCC1 (chlorocyclobutane),35

**C15H17Cl (±1.1 kJ/mol)**

isomer,relative enthalpy (kJ/mol)
C#CC[C@@H]1CC[C@@H](c2ccc(Cl)cc2)CC1,0
C#CC[C@@H]1CC[C@H](c2ccc(Cl)cc2)CC1,7

**C12H14ClNO (±3 kJ/mol)**

isomer,relative enthalpy (kJ/mol)
C=C[C@H](N/C=C/c1ccc(Cl)cc1)OC,129
C=C[C@H](CCl)N/C=C\Oc1ccccc1,140
CC(C)C[C@](O)(C#N)c1ccc(Cl)cc1,0
C=C[C@H](O/C=C/CN)c1ccc(Cl)cc1,139
CN(C)/C=C/C(=O)Cc1ccc(Cl)cc1,40
C=C[C@H](Cl)N/C=C/c1ccc(OC)cc1,123
CN(C)CC(=O)/C=C/c1ccc(Cl)cc1,72
C=CO[C@H](/C=C/c1ccc(Cl)cc1)CN,117
C=C[C@H](CO)N/C=C/c1ccc(Cl)cc1,101
CN(/C=C/[C@H]1CO1)Cc1ccc(Cl)cc1,181
C=CO[C@H](/C=C/CN)c1ccc(Cl)cc1,135
C=C[C@H](N/C=C\OC)c1ccc(Cl)cc1,157

**C10H17N5O3S (±1.2 kJ/mol)**

isomer,relative enthalpy (kJ/mol)
COC(=O)[C@H](N)[C@@H]1CCC[C@H](CNc2nnno2)S1,0
COC(=O)[C@H](N)[C@H]1CCC[C@H](CNc2nnno2)S1,9
COC(=O)[C@H](N)[C@H]1CCC[C@@H](CNc2nnno2)S1,7
COC(=O)[C@H](N)[C@@H]1CCC[C@@H](CNc2nnno2)S1,13